Reaction thermochemistry, computed (isolated molecules, 298.15 K, from a machine-learned potential, ±3 kJ/mol):

reaction: heat of reaction (kJ/mol)
- Cc1cnccc1C1CC1 + hydrogen, [H][H] = CCCc1ccncc1C: -151
- C#CCCN(C=O)CC=C + hydrogen chloride, Cl = C#CCCN(C=O)CCCCl: -61
- C#CC(=O)CC(=O)C(C)C + hydroxylamine, NO = C#CC(=O)CC(=NO)C(C)C + water, O: -49
- CC(=O)Oc1ccc(C(F)(F)F)cn1 + chlorine, ClCl = CC(=O)Oc1cc(Cl)c(C(F)(F)F)cn1 + hydrogen chloride, Cl: -108
- CN(C)C1CCSO1 + chlorine, ClCl = CN(C)C1(Cl)CCSO1 + hydrogen chloride, Cl: -146
- ClCCC#CC1CO1 + water, O = OCCC#CC1CO1 + hydrogen chloride, Cl: 19
- C=CCC(=NO)c1cccs1 + hydrogen chloride, Cl = ON=C(CCCCl)c1cccs1: -64
- CC(Cl)CC(N)=O + water, O = CC(Cl)CC(=O)O + ammonia, N: 4
- C#CCCC(O)(O)S(C)=O + hydrogen, [H][H] = C=CCCC(O)(O)S(C)=O: -167
- CC(C)CC(N)CO + chlorine, ClCl = CC(C)CC(N)(Cl)CO + hydrogen chloride, Cl: -145
- COCC=CC=C=O + hydrogen bromide, Br = COCC(Br)CC=C=O: -65
- COC1CCC(C#N)CC1 + chlorine, ClCl = COC1CCC(C#N)CC1Cl + hydrogen chloride, Cl: -128